**Computed electron affinities of radicals (gas phase, 298.15 K, ±2 kJ/mol)**

radical: anion; electron affinity (kJ/mol)
CN(C)c1nc2ccc([O])cc2[nH]1: CN(C)c1nc2ccc([O-])cc2[nH]1; 182.1
CN(C)C1=Nc2ccc(O)cc2[N]1: CN(C)c1nc2ccc(O)cc2[n-]1; 227.4
O=C(OCC1CC1)c1cccc([S])c1: O=C(OCC1CC1)c1cccc([S-])c1; 248.5